Computed bond dissociation enthalpy by substituent (isolated molecules, 298.15 K, from a machine-learned potential, ±2 kJ/mol)

substituent: molecule; product; bond dissociation enthalpy (kJ/mol)
tert-butyl: CC(C)(C)CCCCN; [CH2]CC(C)(C)C + [CH2]CN; 369.0
H: CCCCN; [CH2]C + [CH2]CN; 370.7
ethyl: CCCCCCN; [CH2]CCC + [CH2]CN; 371.2
methyl: CCCCCN; [CH2]CC + [CH2]CN; 372.2
dimethylamino: CN(C)CCCCN; [CH2]CN(C)C + [CH2]CN; 372.7
benzyl: NCCCCCc1ccccc1; [CH2]CN + [CH2]CCc1ccccc1; 373.1
vinyl: C=CCCCCN; [CH2]CC=C + [CH2]CN; 373.5
formyl: NCCCCC=O; [CH2]CN + [CH2]CC=O; 374.3
phenyl: NCCCCc1ccccc1; [CH2]CN + [CH2]Cc1ccccc1; 375.4
hydroxymethyl: NCCCCCO; [CH2]CN + [CH2]CCO; 379.3
acetamido: CC(=O)NCCCCN; [CH2]CNC(C)=O + [CH2]CN; 381.1
hydroxy: NCCCCO; [CH2]CN + [CH2]CO; 387.3

fluoro: CS(=O)(=O)COCOCF; [CH2]OCS(C)(=O)=O + [O]CF; 366.2
dihydroxyboryl: CS(=O)(=O)COCOCB(O)O; [CH2]OCS(C)(=O)=O + [O]CB(O)O; 371.0
difluoromethyl: CS(=O)(=O)COCOCC(F)F; [CH2]OCS(C)(=O)=O + [O]CC(F)F; 374.7
propargyl: C#CCCOCOCS(C)(=O)=O; C#CCC[O] + [CH2]OCS(C)(=O)=O; 375.3
cyclopropyl: CS(=O)(=O)COCOCC1CC1; [CH2]OCS(C)(=O)=O + [O]CC1CC1; 376.9
isopropyl: CC(C)COCOCS(C)(=O)=O; CC(C)C[O] + [CH2]OCS(C)(=O)=O; 377.7
2-hydroxyethyl: CS(=O)(=O)COCOCCCO; [CH2]OCS(C)(=O)=O + [O]CCCO; 378.8
H: COCOCS(C)(=O)=O; C[O] + [CH2]OCS(C)(=O)=O; 379.4
benzyl: CS(=O)(=O)COCOCCc1ccccc1; [CH2]OCS(C)(=O)=O + [O]CCc1ccccc1; 381.8

silyl: O=CCNC(=O)C[SiH3]; [CH2]C=O + [NH]C(=O)C[SiH3]; 373.4
H: CC(=O)NCC=O; CC([NH])=O + [CH2]C=O; 374.3
tert-butyl: CC(C)(C)CC(=O)NCC=O; CC(C)(C)CC([NH])=O + [CH2]C=O; 375.9
4-pyridyl: O=CCNC(=O)Cc1ccncc1; [CH2]C=O + [NH]C(=O)Cc1ccncc1; 376.7
benzyl: O=CCNC(=O)CCc1ccccc1; [CH2]C=O + [NH]C(=O)CCc1ccccc1; 378.7
acetamido: CC(=O)NCC(=O)NCC=O; CC(=O)NCC([NH])=O + [CH2]C=O; 379.3
hydroxymethyl: O=CCNC(=O)CCO; [CH2]C=O + [NH]C(=O)CCO; 379.9
acetoxy: CC(=O)OCC(=O)NCC=O; CC(=O)OCC([NH])=O + [CH2]C=O; 380.4
formyl: O=CCNC(=O)CC=O; [CH2]C=O + [NH]C(=O)CC=O; 380.4
carboxy: O=CCNC(=O)CC(=O)O; [CH2]C=O + [NH]C(=O)CC(=O)O; 381.8
azido: [N-]=[N+]=NCC(=O)NCC=O; [N-]=[N+]=NCC([NH])=O + [CH2]C=O; 383.1
methoxy: COCC(=O)NCC=O; COCC([NH])=O + [CH2]C=O; 387.6